Calculated isomers (gas phase, 298.15 K)

C7H13NO (±0.8 kJ/mol)

isomer: enthalpy above the lowest of these (kJ/mol)
C=C(C)[C@H]1N[C@H]1COC: 0.0
C=C(C)[C@H]1N[C@@H]1COC: 2.5

C9H13OP (±2 kJ/mol)

Cc1cccc(O)c1P(C)C: 0.0
CP(C)c1cccc(CO)c1: 26.0
CP(C)c1ccc(CO)cc1: 26.1
Cc1ccc([P@H]CCO)cc1: 44.8
COc1ccc(P(C)C)cc1: 49.6
COc1cccc(P(C)C)c1: 50.9
COC[P@](C)c1ccccc1: 84.1
COC[P@H]Cc1ccccc1: 93.7
c1coc([P@H]CC2CCC2)c1: 177.6
CC#C/C=C/C(=O)CP(C)C: 203.5
C#CCCC(=O)/C=C/P(C)C: 231.4
C#CC[C@H](C=O)/C=C/P(C)C: 262.6

C7H12 (±0.7 kJ/mol)

C=CC/C=C/CC: 0.0
C=CC/C=C\CC: 5.4